Computed conformers (isolated molecules, atoms numbered as in the SMILES, hydrogens last, machine-learned potential, ±0.4 kJ/mol):

**O=C(O)Cc1ccncn1**

conformer: shape, energy above the lowest (kJ/mol)
1: O1-C2-O3-H11 -175°; O1-C2-C4-C5 143°; C2-C4-C5-C6 -133°; hydrogen bond O3-H···N10 1.83 Å, 0.0
2: O1-C2-O3-H11 0°; O1-C2-C4-C5 17°; C2-C4-C5-C6 -63°, 3.2
3: O1-C2-O3-H11 1°; O1-C2-C4-C5 -122°; C2-C4-C5-C6 -81°, 7.1

**O=C(O)Cc1nccc(-c2ccccc2)n1**

1: O1-C2-O3-H17 175°; O1-C2-C4-C5 -146°; C2-C4-C5-N6 -43°; C8-C9-C10-C11 -21°; hydrogen bond O3-H···N6 1.81 Å, 0.0
2: O1-C2-O3-H17 175°; O1-C2-C4-C5 -146°; C2-C4-C5-N6 136°; C8-C9-C10-C11 -25°; hydrogen bond O3-H···N16 1.80 Å, 0.6
3: O1-C2-O3-H17 0°; O1-C2-C4-C5 0°; C2-C4-C5-N6 -95°; C8-C9-C10-C11 -25°, 3.0
4: O1-C2-O3-H17 3°; O1-C2-C4-C5 -118°; C2-C4-C5-N6 -148°; C8-C9-C10-C11 -162°, 4.8
5: O1-C2-O3-H17 -1°; O1-C2-C4-C5 141°; C2-C4-C5-N6 -59°; C8-C9-C10-C11 -157°, 6.3